## Bond strengths of CC(C)c1ccc2cccc(N)c2c1 (computed, gas phase, 298.15 K, ±0.03 eV)

bond: radicals formed, bond dissociation enthalpy (eV)
C-C: [CH3] + C[CH]c1ccc2cccc(N)c2c1, 3.263
C-C: C[CH]C + Nc1cccc2cc[c]cc12, 4.386
C-N: CC(C)c1ccc2ccc[c]c2c1 + [NH2], 4.501
C-H: [CH2]C(C)c1ccc2cccc(N)c2c1 + [H], 4.402
C-H: C[C](C)c1ccc2cccc(N)c2c1 + [H], 3.723
C-H: CC(C)c1[c]cc2cccc(N)c2c1 + [H], 4.857
C-H: CC(C)c1c[c]c2cccc(N)c2c1 + [H], 4.888
C-H: CC(C)c1ccc2[c]ccc(N)c2c1 + [H], 4.937
C-H: CC(C)c1ccc2c[c]cc(N)c2c1 + [H], 4.880
C-H: CC(C)c1ccc2cc[c]c(N)c2c1 + [H], 4.911
N-H: CC(C)c1ccc2cccc([NH])c2c1 + [H], 3.753
C-H: CC(C)c1[c]c2c(N)cccc2cc1 + [H], 4.820